**Bond dissociation enthalpy by substituent (calculated, isolated molecules, 298.15 K, machine-learned potential, ±0.5 kcal/mol)**

| substituent | molecule | product | bond dissociation enthalpy (kcal/mol) |
| --- | --- | --- | --- |
| methoxycarbonyl | COC(=O)CC(=O)Nc1cccc(C(=O)OC)c1 | COC(=O)C[C]=O + COC(=O)c1cccc([NH])c1 | 87.9 |
| chloro | COC(=O)c1cccc(NC(=O)CCl)c1 | COC(=O)c1cccc([NH])c1 + O=[C]CCl | 86.3 |
| ethynyl | C#CCC(=O)Nc1cccc(C(=O)OC)c1 | C#CC[C]=O + COC(=O)c1cccc([NH])c1 | 87.6 |
| methoxy | COCC(=O)Nc1cccc(C(=O)OC)c1 | COC[C]=O + COC(=O)c1cccc([NH])c1 | 87.3 |
| acetyl | COC(=O)c1cccc(NC(=O)CC(C)=O)c1 | COC(=O)c1cccc([NH])c1 + CC(=O)C[C]=O | 87.1 |
| carboxy | COC(=O)c1cccc(NC(=O)CC(=O)O)c1 | COC(=O)c1cccc([NH])c1 + O=[C]CC(=O)O | 87.9 |
| fluoro | COC(=O)c1cccc(NC(=O)CF)c1 | COC(=O)c1cccc([NH])c1 + O=[C]CF | 87.8 |
| methyl | CCC(=O)Nc1cccc(C(=O)OC)c1 | CC[C]=O + COC(=O)c1cccc([NH])c1 | 84.0 |
| dimethylamino | COC(=O)c1cccc(NC(=O)CN(C)C)c1 | COC(=O)c1cccc([NH])c1 + CN(C)C[C]=O | 86.4 |
| tert-butyl | COC(=O)c1cccc(NC(=O)CC(C)(C)C)c1 | COC(=O)c1cccc([NH])c1 + CC(C)(C)C[C]=O | 83.9 |
| methylsulfonyl | COC(=O)c1cccc(NC(=O)CS(C)(=O)=O)c1 | COC(=O)c1cccc([NH])c1 + CS(=O)(=O)C[C]=O | 89.2 |
| trifluoromethyl | COC(=O)c1cccc(NC(=O)CC(F)(F)F)c1 | COC(=O)c1cccc([NH])c1 + O=[C]CC(F)(F)F | 85.4 |
| carbamoyl | COC(=O)c1cccc(NC(=O)CC(N)=O)c1 | COC(=O)c1cccc([NH])c1 + NC(=O)C[C]=O | 87.4 |
| aminomethyl | COC(=O)c1cccc(NC(=O)CCN)c1 | COC(=O)c1cccc([NH])c1 + NCC[C]=O | 86.9 |
| acetamido | COC(=O)c1cccc(NC(=O)CNC(C)=O)c1 | COC(=O)c1cccc([NH])c1 + CC(=O)NC[C]=O | 88.3 |
| H | COC(=O)c1cccc(NC(C)=O)c1 | COC(=O)c1cccc([NH])c1 + C[C]=O | 83.9 |
| nitro | COC(=O)c1cccc(NC(=O)C[N+](=O)[O-])c1 | COC(=O)c1cccc([NH])c1 + O=[C]C[N+](=O)[O-] | 87.2 |
| acetoxy | COC(=O)c1cccc(NC(=O)COC(C)=O)c1 | COC(=O)c1cccc([NH])c1 + CC(=O)OC[C]=O | 85.7 |
| amino | COC(=O)c1cccc(NC(=O)CN)c1 | COC(=O)c1cccc([NH])c1 + NC[C]=O | 86.2 |
| formyl | COC(=O)c1cccc(NC(=O)CC=O)c1 | COC(=O)c1cccc([NH])c1 + O=[C]CC=O | 87.0 |
| cyano | COC(=O)c1cccc(NC(=O)CC#N)c1 | COC(=O)c1cccc([NH])c1 + N#CC[C]=O | 87.8 |
| cyclopropyl | COC(=O)c1cccc(NC(=O)CC2CC2)c1 | COC(=O)c1cccc([NH])c1 + O=[C]CC1CC1 | 85.4 |
| vinyl | C=CCC(=O)Nc1cccc(C(=O)OC)c1 | C=CC[C]=O + COC(=O)c1cccc([NH])c1 | 85.4 |
| mercapto | COC(=O)c1cccc(NC(=O)CS)c1 | COC(=O)c1cccc([NH])c1 + O=[C]CS | 85.9 |
| hydroxymethyl | COC(=O)c1cccc(NC(=O)CCO)c1 | COC(=O)c1cccc([NH])c1 + O=[C]CCO | 85.8 |
| isopropyl | COC(=O)c1cccc(NC(=O)CC(C)C)c1 | COC(=O)c1cccc([NH])c1 + CC(C)C[C]=O | 84.5 |
| ethyl | CCCC(=O)Nc1cccc(C(=O)OC)c1 | CCC[C]=O + COC(=O)c1cccc([NH])c1 | 84.3 |
| hydroxy | COC(=O)c1cccc(NC(=O)CO)c1 | COC(=O)c1cccc([NH])c1 + O=[C]CO | 86.5 |
| methylthio | COC(=O)c1cccc(NC(=O)CSC)c1 | COC(=O)c1cccc([NH])c1 + CSC[C]=O | 86.6 |
| bromo | COC(=O)c1cccc(NC(=O)CBr)c1 | COC(=O)c1cccc([NH])c1 + O=[C]CBr | 85.1 |

| substituent | molecule | product | bond dissociation enthalpy (kcal/mol) |
| --- | --- | --- | --- |
| fluoro | C#CCCC(=O)F | C#CC[CH]C(=O)F + [H] | 95.3 |
| phenyl | C#CCCC(=O)c1ccccc1 | C#CC[CH]C(=O)c1ccccc1 + [H] | 93.3 |
| hydroxymethyl | C#CCCC(=O)CO | C#CC[CH]C(=O)CO + [H] | 93.0 |
| isopropyl | C#CCCC(=O)C(C)C | C#CC[CH]C(=O)C(C)C + [H] | 92.9 |
| carboxy | C#CCCC(=O)C(=O)O | C#CC[CH]C(=O)C(=O)O + [H] | 91.1 |
| H | C#CCCC=O | C#CC[CH]C=O + [H] | 92.1 |
| hydroxy | C#CCCC(=O)O | C#CC[CH]C(=O)O + [H] | 95.4 |
| bromo | C#CCCC(=O)Br | C#CC[CH]C(=O)Br + [H] | 94.3 |
| chloro | C#CCCC(=O)Cl | C#CC[CH]C(=O)Cl + [H] | 94.4 |